## Heats of reaction (computed, gas phase, 298.15 K, from a machine-learned potential, ±2 kJ/mol)

reaction,type,reaction enthalpy (kJ/mol),ΔG (kJ/mol)
C=C(C)N(C)C + hydrogen ([H][H]) -> CC(C)N(C)C,hydrogenation of the C=C bond,-98.7,-63.0
C=C(C)N(C)C + water (O) -> CC(CO)N(C)C,addition of water to the C=C bond,-19.6,27.7
C=C(C)N(C)C + water (O) -> CN(C)C(C)(C)O,addition of water to the C=C bond,-49.0,0.4
C=C(C)N(C)C + hydrogen bromide (Br) -> CC(CBr)N(C)C,addition of hydrogen bromide to the C=C bond,-41.7,1.7
C=C(C)N(C)C + chlorine (ClCl) -> C=C(C)N(C)CCl + hydrogen chloride (Cl),chlorination of a saturated carbon,-142.9,-140.6
C=C(C)N(C)C + hydrogen bromide (Br) -> CN(C)C(C)(C)Br,addition of hydrogen bromide to the C=C bond,-83.8,-39.4
C=C(C)N(C)C + chlorine (ClCl) -> C=C(CCl)N(C)C + hydrogen chloride (Cl),chlorination of a saturated carbon,-112.1,-109.9
C=C(C)N(C)C + hydrogen chloride (Cl) -> CN(C)C(C)(C)Cl,addition of hydrogen chloride to the C=C bond,-71.2,-26.5
C=C(C)NC(C)=O + hydrogen bromide (Br) -> CC(=O)NC(C)CBr,addition of hydrogen bromide to the C=C bond,-65.8,-20.7
C=C(C)NC(C)=O + water (O) -> CC(=O)NC(C)CO,addition of water to the C=C bond,-33.8,14.7
C=C(C)NC(C)=O + water (O) -> CC(=O)NC(C)(C)O,addition of water to the C=C bond,-71.6,-21.2
C=C(C)NC(C)=O + chlorine (ClCl) -> C=C(CCl)NC(C)=O + hydrogen chloride (Cl),chlorination of a saturated carbon,-115.5,-113.3
C=C(C)NC(C)=O + methane (C) -> C=C(C)NC=O + ethane (CC),exchange of groups with methane,34.6,34.6
C=C(C)NC(C)=O + hydrogen ([H][H]) -> CC(=O)NC(C)C,hydrogenation of the C=C bond,-118.3,-82.9
C=C(C)NC(C)=O + bromine (BrBr) -> CC(=O)NC(C)(Br)CBr,addition of bromine to the C=C bond,-112.7,-63.4
C=C(C)NC(C)=O + water (O) -> C=C(C)N + acetic acid (CC(=O)O),hydrolysis of the C(=O)-N bond,4.2,-0.5
C=C(C)OC + hydrogen bromide (Br) -> COC(C)(C)Br,addition of hydrogen bromide to the C=C bond,-70.7,-25.2
C=C(C)OC + chlorine (ClCl) -> C=C(C)OCCl + hydrogen chloride (Cl),chlorination of a saturated carbon,-124.3,-122.3
C=C(C)OC + hydrogen chloride (Cl) -> COC(C)(C)Cl,addition of hydrogen chloride to the C=C bond,-64.4,-19.0
C=C(C)OC + hydrogen bromide (Br) -> COC(C)CBr,addition of hydrogen bromide to the C=C bond,-42.3,0.0
C=C(C)OC + hydrogen chloride (Cl) -> COC(C)CCl,addition of hydrogen chloride to the C=C bond,-32.7,9.2
C=C(C)OC + chlorine (ClCl) -> C=C(CCl)OC + hydrogen chloride (Cl),chlorination of a saturated carbon,-107.7,-106.5
C=C(C)OC + bromine (BrBr) -> COC(C)(Br)CBr,addition of bromine to the C=C bond,-112.2,-64.1
C=C(C)OC + water (O) -> COC(C)CO,addition of water to the C=C bond,-16.0,28.6